Calculated conformers (gas phase, atoms numbered as in the SMILES, hydrogens last, from a machine-learned potential, ±0.4 kJ/mol)

CC(=O)OCCCCN=[N+]=[N-]

| conformer | shape | ΔE (kJ/mol) |
| --- | --- | --- |
| 1 | C1-C2-O4-C5 179°; C2-O4-C5-C6 104°; O4-C5-C6-C7 -66°; C5-C6-C7-C8 -65°; C6-C7-C8-N9 -59° | 0.0 |
| 2 | C1-C2-O4-C5 -178°; C2-O4-C5-C6 174°; O4-C5-C6-C7 75°; C5-C6-C7-C8 -64°; C6-C7-C8-N9 -61° | 1.1 |
| 3 | C1-C2-O4-C5 -179°; C2-O4-C5-C6 101°; O4-C5-C6-C7 -63°; C5-C6-C7-C8 -69°; C6-C7-C8-N9 178° | 1.2 |
| 4 | C1-C2-O4-C5 -180°; C2-O4-C5-C6 179°; O4-C5-C6-C7 -63°; C5-C6-C7-C8 -179°; C6-C7-C8-N9 63° | 1.7 |
| 5 | C1-C2-O4-C5 -179°; C2-O4-C5-C6 83°; O4-C5-C6-C7 58°; C5-C6-C7-C8 178°; C6-C7-C8-N9 -64° | 2.3 |

CC(=O)Oc1c[nH]c(F)n1

| conformer | shape | ΔE (kJ/mol) |
| --- | --- | --- |
| 1 | C1-C2-O4-C5 179°; C2-O4-C5-C6 0° | 0.0 |
| 2 | C1-C2-O4-C5 -174°; C2-O4-C5-C6 -100° | 7.3 |
| 3 | C1-C2-O4-C5 5°; C2-O4-C5-C6 -120° | 18.7 |

COCC[C@H](O)[C@H](O)C(=O)OC

| conformer | shape | ΔE (kJ/mol) |
| --- | --- | --- |
| 1 | C1-O2-C3-C4 82°; O2-C3-C4-C5 72°; C3-C4-C5-O6 55°; C4-C5-O6-H21 -95°; C4-C5-C7-O8 75°; hydrogen bond O6-H···O8 2.14 Å; hydrogen bond O8-H···O2 1.80 Å | 0.0 |
| 2 | C1-O2-C3-C4 177°; O2-C3-C4-C5 -66°; C3-C4-C5-O6 -62°; C4-C5-O6-H21 -74°; C4-C5-C7-O8 67°; hydrogen bond O6-H···O8 2.25 Å; hydrogen bond O8-H···O10 2.06 Å | 0.1 |
| 3 | C1-O2-C3-C4 178°; O2-C3-C4-C5 -53°; C3-C4-C5-O6 74°; C4-C5-O6-H21 -47°; C4-C5-C7-O8 -56°; hydrogen bond O6-H···O2 1.98 Å; hydrogen bond O8-H···O10 2.14 Å | 2.8 |
| 4 | C1-O2-C3-C4 -178°; O2-C3-C4-C5 60°; C3-C4-C5-O6 -73°; C4-C5-O6-H21 45°; C4-C5-C7-O8 -175°; hydrogen bond O6-H···O2 1.94 Å | 4.4 |
| 5 | C1-O2-C3-C4 179°; O2-C3-C4-C5 171°; C3-C4-C5-O6 178°; C4-C5-O6-H21 179°; C4-C5-C7-O8 -176°; hydrogen bond O8-H···O10 2.01 Å | 8.8 |

COCC[C@H](O)[C@@H](O)C(=O)OC

| conformer | shape | ΔE (kJ/mol) |
| --- | --- | --- |
| 1 | C1-O2-C3-C4 177°; O2-C3-C4-C5 -66°; C3-C4-C5-O6 -64°; C4-C5-O6-H21 -169°; C4-C5-C7-O8 167°; hydrogen bond O6-H···O8 2.12 Å; hydrogen bond O8-H···O10 2.06 Å | 0.0 |
| 2 | C1-O2-C3-C4 -178°; O2-C3-C4-C5 60°; C3-C4-C5-O6 -72°; C4-C5-O6-H21 43°; C4-C5-C7-O8 -74°; hydrogen bond O6-H···O2 1.96 Å; hydrogen bond O8-H···O10 2.02 Å | 1.2 |
| 3 | C1-O2-C3-C4 -78°; O2-C3-C4-C5 -72°; C3-C4-C5-O6 -174°; C4-C5-O6-H21 -73°; C4-C5-C7-O8 -75°; hydrogen bond O6-H···O10 2.06 Å; hydrogen bond O8-H···O2 1.84 Å | 3.2 |
| 4 | C1-O2-C3-C4 179°; O2-C3-C4-C5 171°; C3-C4-C5-O6 -175°; C4-C5-O6-H21 -65°; C4-C5-C7-O8 58°; hydrogen bond O8-H···O10 2.03 Å | 3.3 |
| 5 | C1-O2-C3-C4 -177°; O2-C3-C4-C5 -76°; C3-C4-C5-O6 -164°; C4-C5-O6-H21 -77°; C4-C5-C7-O8 -74°; hydrogen bond O8-H···O2 1.86 Å | 6.8 |

O=C(O)N1CN[C@H]2CCCC[C@H]2C1

| conformer | shape | ΔE (kJ/mol) |
| --- | --- | --- |
| 1 | O1-C2-O3-H14 1°; O1-C2-N4-C5 10°; N6 on C7 axial; C13 on C12 equatorial | 0.0 |
| 2 | O1-C2-O3-H14 1°; O1-C2-N4-C5 12°; N6 on C7 axial; C13 on C12 equatorial | 6.3 |
| 3 | O1-C2-O3-H14 -1°; O1-C2-N4-C5 -14°; N6 on C7 equatorial; C13 on C12 axial | 7.7 |
| 4 | O1-C2-O3-H14 -1°; O1-C2-N4-C5 -166° | 24.0 |
| 5 | O1-C2-O3-H14 1°; O1-C2-N4-C5 10°; N6 on C7 equatorial; C13 on C12 axial | 31.4 |

O=C(O)N1CN[C@H]2CCCC[C@@H]2C1

| conformer | shape | ΔE (kJ/mol) |
| --- | --- | --- |
| 1 | O1-C2-O3-H14 1°; O1-C2-N4-C5 -162°; N6 on C7 equatorial; C13 on C12 equatorial | 0.0 |
| 2 | O1-C2-O3-H14 1°; O1-C2-N4-C5 14°; N6 on C7 equatorial; C13 on C12 equatorial | 1.5 |
| 3 | O1-C2-O3-H14 -1°; O1-C2-N4-C5 -5°; N6 on C7 equatorial; C13 on C12 equatorial | 15.1 |
| 4 | O1-C2-O3-H14 0°; O1-C2-N4-C5 175°; N6 on C7 equatorial; C13 on C12 equatorial | 15.8 |
| 5 | O1-C2-O3-H14 -1°; O1-C2-N4-C5 -164° | 18.3 |